## Enthalpies of isomers, calculated (gas phase, 298.15 K)

### C3H6N2O3 (±0.8 kJ/mol)

isomer: relative enthalpy (kJ/mol)
N[C@H](O)/C=C\[N+](=O)[O-]: 4
N[C@H](O)/C=C/[N+](=O)[O-]: 0

### C5H10F3NOSi (±0.9 kJ/mol)

CO/C(CC(F)(F)F)=N\C[SiH3]: 18
CO/C(CC(F)(F)F)=N/C[SiH3]: 0

### C8H7ClN2O2 (±2 kJ/mol)

O=[N+]([O-])/C=N/Cc1ccc(Cl)cc1: 54
O/N=C(\Cl)c1ccccc1/C=N/O: 22
N=C(Cc1ccc(Cl)cc1)[N+](=O)[O-]: 0

### C11H22N4O4S (±1.3 kJ/mol)

O=S(=O)(N[C@H]1CCOCN1)[C@@H]1C[C@H]2CNCN[C@H]2CO1: 14
O=S(=O)(N[C@H]1CCOCN1)[C@H]1C[C@@H]2CNCN[C@H]2CO1: 12
O=S(=O)(N[C@H]1CCOCN1)[C@H]1C[C@@H]2CNCN[C@@H]2CO1: 7
O=S(=O)(N[C@H]1CCOCN1)[C@H]1C[C@H]2CNCN[C@@H]2CO1: 0

### C6H9F3O3 (±0.9 kJ/mol)

CO[C@](O)(CC(F)(F)F)[C@@H]1CO1: 5
CO[C@](O)(CC(F)(F)F)[C@H]1CO1: 0

### C3H5NO2Si (±1.4 kJ/mol)

O=[N+]([O-])C1=C[C@H]1[SiH3]: 637
O=[N+]([O-])[C@H]1C=C1[SiH3]: 545
O=[N+]([O-])CC#C[SiH3]: 495
C#CN([SiH3])C(=O)O: 147
N#CC[SiH2]C(=O)O: 49
N#C[SiH2]OCC=O: 24
N#C[SiH2]CC(=O)O: 0

### C13H16N2O5 (±4 kJ/mol)

CN[C@H]1CCCO[C@H]1C(=O)Oc1cccc([N+](=O)[O-])c1: 401
COC(=O)c1cc(/C=N/O)ncc1C(=O)OCC(C)C: 215
COc1ccc(C(=O)OCNC(C)=O)c(C)c1C(N)=O: 0

### C17H20N2O (±4 kJ/mol)

C#C[C@H](C)c1ccc(CC)c(Oc2cc(NC)c[nH]2)c1: 316
C[C@]1(C#N)CC[C@@H](C#Cc2cccc(CN)c2)[C@H]1CO: 238
COc1ccccc1/N=C(\c1ccncc1)C(C)(C)C: 151
C[C@H](c1ccccc1)c1ccnc(OC2CCCC2)n1: 54
CCCN(C)c1ccccc1NC(=O)c1ccccc1: 45
CC(=O)Nc1cc2cc3c(cc2cc1N(C)C)CCC3: 0